Calculated reaction enthalpies from bond strengths (isolated molecules, 298.15 K, bond dissociation enthalpies in kJ/mol, machine-learned potential, ±3 kJ/mol):

C#CC1CCCC(Cc2ccccc2)O1 + Cl -> ClC1CCCC(Cc2ccccc2)O1 + C#C
Broken: C-C in C#CC1CCCC(Cc2ccccc2)O1 503, Cl-H in Cl 431
Formed: C-Cl in ClC1CCCC(Cc2ccccc2)O1 356, C-H in C#C 557
ΔH = 934 - 913 = 21 kJ/mol